Geometry (computed, gas phase, Å, at the energy minimum)

58
C20H34N2O2
H -2.7154 2.9892 4.6368
H 2.1664 2.3564 -0.0025
H -1.3679 -3.2944 2.2830
H 2.7214 -1.0916 -1.3030
H -0.2122 -0.6936 3.6339
H 3.2566 1.0550 -0.3975
H -2.6923 0.7555 3.2302
H 0.5444 2.1780 -3.5173
C -0.6943 -2.5196 1.9197
H 1.6520 -0.1972 0.6377
H -1.0589 0.6472 -1.9645
C -1.6160 0.8651 3.3617
O 1.2454 1.6908 2.3746
H -0.8566 0.8824 0.2192
H -1.4491 -1.5948 -4.7154
O -2.2403 -0.8176 1.2442
C -0.9684 -1.5390 -3.7365
H -0.6876 -2.9368 -1.4796
H 0.0666 3.4403 3.4806
H 0.7540 -0.3092 -4.1945
H -1.2469 3.4291 5.5049
H 2.6324 1.0343 -2.6967
H 0.1511 2.5770 -1.8563
H 2.6052 2.7374 -2.3036
H 0.2329 -2.5667 2.4875
C -1.3872 -1.1856 2.0422
C 1.1976 0.4512 -0.1175
C 0.6590 -0.4137 -1.2592
C 2.1200 1.7846 -2.0905
N -1.0281 -0.4330 3.1084
C -0.0418 0.4655 -2.3276
H -0.4916 -2.7163 0.8706
H 0.7441 -2.7992 -4.1459
H 2.2698 -3.4005 -2.0380
H -0.7810 -3.6337 -4.0188
C 0.6500 1.8370 -2.4858
H -0.7751 0.5084 -4.3029
H -1.4468 4.1377 2.8954
H 1.9413 -1.1626 -2.8531
C -0.1800 -2.8462 -3.5609
C -1.6326 2.8506 4.6679
H 0.1089 -4.3681 -2.0662
C -0.9956 3.2490 3.3321
C -1.1373 2.0172 2.4178
C 1.7746 -1.3323 -1.7908
C -0.2134 -0.2044 -3.6943
H 1.5171 -3.0365 -0.5013
C -1.3101 1.3657 4.7672
H -0.1146 -1.0526 -0.8259
C 2.2629 1.4533 -0.6036
C 0.1280 -3.2781 -2.1226
H -1.8845 2.1710 1.6405
C 1.4755 -2.8122 -1.5715
C 0.1789 1.6201 1.7769
H -0.2424 1.2382 4.9676
H -1.7837 -1.5162 -3.0061
N 0.0731 1.1307 0.5198
H -1.8770 0.8336 5.5294
SMILES: CC(=O)N[C@H]1CCC[C@H]1C(=O)N[C@@H]1CCC[C@H]2CCCCCC[C@H]21

33
C11H17N3O2
H -1.5682 3.6110 1.7318
C 0.9865 2.3595 3.2991
C 2.5691 -3.0757 0.1214
H 2.3634 -3.5403 1.0824
C -1.0307 -0.2909 -0.3310
C 0.2627 -0.3523 -1.1970
C -0.2297 -0.2822 -2.6445
H -2.5888 0.5974 -1.5410
H 3.6370 -2.8761 0.0698
H 0.9211 -2.3240 -1.6713
O 1.9863 -0.9010 0.9162
H 0.9327 0.4700 -0.9457
H -2.1902 -0.7974 -3.4907
H -1.4597 -2.0601 -2.5061
H 0.4842 -0.7127 -3.3466
H -0.9203 1.8447 -0.1516
N 0.8822 3.5567 3.8113
N -0.2051 0.9273 1.6188
N 1.0128 -1.5837 -0.9990
H -0.3718 0.7637 -2.9199
H 2.2927 -3.7591 -0.6785
C -1.5878 -0.9788 -2.6028
C 1.8345 -1.7623 0.0577
O -0.1978 4.1476 3.1842
H -1.0288 -1.1442 0.3493
C -1.1175 0.9766 0.5003
H -2.1380 1.0957 0.8778
H 0.6465 0.4086 1.4312
C -2.2000 -0.4021 -1.3286
H -3.0229 -0.9951 -0.9343
C -0.0094 2.1073 2.3112
C -0.7129 3.2711 2.2856
H 1.7679 1.7009 3.6403
SMILES: CC(=O)N[C@H]1CCC[C@@H]1CNc1cnoc1

38
C11H20N4O2S
H 0.8796 -0.8310 -1.1645
H 0.4937 3.1777 0.6106
C -1.5325 0.7024 -1.7785
C 0.5899 1.7541 -1.0374
N 1.9915 -1.4939 3.2650
H -1.9621 -1.3970 -1.4964
H -0.8403 -2.1617 -3.4790
H -1.0022 -0.0027 3.3166
H 1.5901 -1.6671 0.8982
C -1.5359 1.1353 -3.2540
H -2.5416 0.7495 -1.3746
H 1.3961 -2.3968 5.0420
N -0.7436 1.5654 -0.9180
H -2.6458 -0.5563 -4.0331
C 0.6757 -1.2461 2.6948
N -0.0327 -1.1443 -0.8653
C -1.6215 -0.1762 -4.0340
C -1.0935 -0.8074 -1.7850
C 1.8241 -1.4591 4.6973
H 0.0405 -2.1049 2.9318
S 0.6431 -0.0873 5.0928
H -1.1854 1.9101 -0.0852
H 0.4699 0.8956 2.8836
O -1.4049 -0.8773 0.9414
H 1.8929 3.3322 -0.4750
H 2.7707 -1.2821 5.1975
C -0.7175 -1.1089 -3.2327
H -2.3489 1.8257 -3.4722
H 1.8151 1.9971 0.6709
C 0.0811 -0.0017 3.3653
H -0.5927 1.6291 -3.4796
H 2.5896 -0.7188 2.9920
C -0.2873 -1.0294 0.4745
N 0.8488 -1.0897 1.2659
C 1.2216 2.6318 0.0142
H -1.3086 -0.0691 -5.0704
H 0.3245 -0.8288 -3.3966
O 1.2584 1.2315 -1.9229
SMILES: CC(=O)N[C@H]1CCC[C@H]1NC(=O)N[C@@H]1CSCN1

38
C11H20N4O2S
N -1.8299 -0.5656 -1.2345
H 2.4503 3.9218 1.4780
C 0.9746 0.8704 -1.0357
H -1.4957 -2.9311 -2.3809
H 0.2938 1.0526 4.0233
C -0.0641 -3.8549 -1.0166
H -1.8090 -0.4118 -2.2300
C 1.5991 1.9331 1.1631
H -0.2213 1.2795 1.8040
N 1.0972 -0.3528 -0.4331
C 1.0434 -2.8402 -0.6452
C -1.3343 -3.0200 -1.3043
H -3.2725 1.4091 -2.0731
H 2.6221 1.5453 1.2381
C 1.5641 3.3511 1.7473
C -2.6305 1.7132 -1.2487
O -1.9305 0.5656 0.7342
S 1.4931 3.1309 3.5431
C 0.4791 -1.4916 -1.0710
O 0.7248 1.0335 -2.2227
H 1.0168 -0.3221 0.5794
H -3.1737 2.3678 -0.5757
H 0.2161 -4.4431 -1.8877
H 2.0047 0.7661 3.6336
H -1.7741 2.2477 -1.6622
H 1.2044 -2.8300 0.4347
N 1.1331 1.9558 -0.1997
H -0.2331 -4.5554 -0.2016
H -2.2364 -3.4476 -0.8726
C 1.1104 1.3216 3.3611
H 1.9995 -3.0571 -1.1159
C -1.0101 -1.6451 -0.7364
H 0.6716 3.8679 1.3957
N 0.7592 1.0766 1.9894
H 1.2047 2.8233 -0.7017
C -2.1072 0.5310 -0.4767
H 0.5835 -1.3547 -2.1485
H -1.1229 -1.6411 0.3492
SMILES: CC(=O)N[C@H]1CCC[C@@H]1NC(=O)N[C@H]1CSCN1